# Isomers (calculated, gas phase, 298.15 K)

## C4H6O3S (±1.5 kJ/mol)

isomer: enthalpy above the lowest of these (kJ/mol)
CS(=O)(=O)CC=C=O: 0
C[S@@](=O)C(=C=O)CO: 61

## C17H20N2O2P2 (±1.4 kJ/mol)

CP(C)C[P@@](C)c1ccccc1/C=C(/c1cccnc1)[N+](=O)[O-]: 5
CP(C)C[P@@](C)c1ccccc1/C=C(\c1cccnc1)[N+](=O)[O-]: 0

## C5H9N2OP (±0.8 kJ/mol)

CP(C)/C(CC#N)=N/O: 0
CP(C)/C(CC#N)=N\O: 3

## C15H24ClN3O4S (±1.4 kJ/mol)

C#C[C@@H]1CC[C@H]2[C@@H](OC)[C@H](S(N)(=O)=O)C[C@](Cl)(/C=N/O)CC[C@@H]2N1: 0
C#C[C@@H]1CC[C@@H]2[C@H](OC)[C@H](S(N)(=O)=O)C[C@@](Cl)(/C=N\O)CC[C@@H]2N1: 41
C#C[C@@H]1CC[C@H]2[C@@H](OC)[C@H](S(N)(=O)=O)C[C@@](Cl)(/C=N\O)CC[C@@H]2N1: 32
C#C[C@@H]1CC[C@@H]2[C@H](OC)[C@H](S(N)(=O)=O)C[C@@](Cl)(/C=N/O)CC[C@@H]2N1: 24

## C11H9NO3 (±1 kJ/mol)

C#CC/C(O)=C/c1ccc([N+](=O)[O-])cc1: 0
C#CC/C(O)=C\c1ccc([N+](=O)[O-])cc1: 10

## C6H12NO2P (±0.8 kJ/mol)

CP(C)COC(=O)/C=C/N: 17
CP(C)COC(=O)/C=C\N: 0

## C9H14F3NO (±3 kJ/mol)

CN(CC1CCC1)C(=O)CC(F)(F)F: 33
CO/C(CC(F)(F)F)=N/CC1CCC1: 101
CN(C)[C@@H]1CCC(=O)[C@H](C(F)(F)F)C1: 12
CN(C)[C@@H]1C[C@H](C(F)(F)F)CCC1=O: 0

## C9H18N2O (±0.9 kJ/mol)

NN[C@@]12CCC[C@@H]1CCOCC2: 0
NN[C@@]12CCC[C@H]1CCOCC2: 1